**Bond dissociation enthalpies, calculated (gas phase, 298.15 K, ±2 kJ/mol)**

CS(=O)(=O)CNC(=O)C(N)N

| bond | radicals formed | bond dissociation enthalpy (kJ/mol) |
| --- | --- | --- |
| C-S | [CH3] + NC(N)C(=O)NC[S](=O)=O | 302.3 |
| C-S | C[S](=O)=O + [CH2]NC(=O)C(N)N | 274.8 |
| C-N | [CH2]S(C)(=O)=O + [NH]C(=O)C(N)N | 431.4 |
| C-N | CS(=O)(=O)C[NH] + NC(N)[C]=O | 424.8 |
| C-C | CS(=O)(=O)CN[C]=O + N[CH]N | 358.3 |
| C-N | CS(=O)(=O)CNC(=O)[CH]N + [NH2] | 322.9 |
| C-H | [CH2]S(=O)(=O)CNC(=O)C(N)N + [H] | 436.4 |
| C-H | CS(=O)(=O)[CH]NC(=O)C(N)N + [H] | 392.5 |
| N-H | CS(=O)(=O)C[N]C(=O)C(N)N + [H] | 462.2 |
| C-H | CS(=O)(=O)CNC(=O)[C](N)N + [H] | 337.3 |
| N-H | CS(=O)(=O)CNC(=O)C([NH])N + [H] | 424.0 |

CS(=O)(=O)CNC(=O)C(N)O

| bond | radicals formed | bond dissociation enthalpy (kJ/mol) |
| --- | --- | --- |
| C-S | [CH3] + NC(O)C(=O)NC[S](=O)=O | 301.7 |
| C-S | C[S](=O)=O + [CH2]NC(=O)C(N)O | 272.5 |
| C-N | [CH2]S(C)(=O)=O + [NH]C(=O)C(N)O | 430.2 |
| C-N | CS(=O)(=O)C[NH] + NC(O)[C]=O | 435.4 |
| C-C | CS(=O)(=O)CN[C]=O + N[CH]O | 371.9 |
| C-N | CS(=O)(=O)CNC(=O)[CH]O + [NH2] | 332.5 |
| C-O | CS(=O)(=O)CNC(=O)[CH]N + [OH] | 368.7 |
| C-H | [CH2]S(=O)(=O)CNC(=O)C(N)O + [H] | 436.1 |
| C-H | CS(=O)(=O)[CH]NC(=O)C(N)O + [H] | 393.0 |
| N-H | CS(=O)(=O)C[N]C(=O)C(N)O + [H] | 476.2 |
| C-H | CS(=O)(=O)CNC(=O)[C](N)O + [H] | 348.3 |
| N-H | CS(=O)(=O)CNC(=O)C([NH])O + [H] | 431.8 |
| O-H | CS(=O)(=O)CNC(=O)C(N)[O] + [H] | 458.5 |

CS(=O)(=O)CNC(=O)C(N)S

| bond | radicals formed | bond dissociation enthalpy (kJ/mol) |
| --- | --- | --- |
| C-S | [CH3] + NC(S)C(=O)NC[S](=O)=O | 303.4 |
| C-S | C[S](=O)=O + [CH2]NC(=O)C(N)S | 274.4 |
| C-N | [CH2]S(C)(=O)=O + [NH]C(=O)C(N)S | 427.9 |
| C-N | CS(=O)(=O)C[NH] + NC(S)[C]=O | 422.5 |
| C-C | CS(=O)(=O)CN[C]=O + N[CH]S | 339.2 |
| C-N | CS(=O)(=O)CNC(=O)[CH]S + [NH2] | 326.8 |
| C-S | CS(=O)(=O)CNC(=O)[CH]N + [SH] | 256.9 |
| C-H | [CH2]S(=O)(=O)CNC(=O)C(N)S + [H] | 436.8 |
| C-H | CS(=O)(=O)[CH]NC(=O)C(N)S + [H] | 393.0 |
| N-H | CS(=O)(=O)C[N]C(=O)C(N)S + [H] | 470.2 |
| C-H | CS(=O)(=O)CNC(=O)[C](N)S + [H] | 343.6 |
| N-H | CS(=O)(=O)CNC(=O)C([NH])S + [H] | 428.1 |
| S-H | CS(=O)(=O)CNC(=O)C(N)[S] + [H] | 371.6 |

CS(=O)(=O)CNC(=O)C(N)S(C)(=O)=O

| bond | radicals formed | bond dissociation enthalpy (kJ/mol) |
| --- | --- | --- |
| C-S | [CH3] + CS(=O)(=O)C(N)C(=O)NC[S](=O)=O | 304.1 |
| C-S | C[S](=O)=O + [CH2]NC(=O)C(N)S(C)(=O)=O | 277.5 |
| C-N | [CH2]S(C)(=O)=O + CS(=O)(=O)C(N)C([NH])=O | 431.5 |
| C-N | CS(=O)(=O)C[NH] + CS(=O)(=O)C(N)[C]=O | 437.4 |
| C-C | CS(=O)(=O)CN[C]=O + CS(=O)(=O)[CH]N | 342.3 |
| C-N | CS(=O)(=O)[CH]C(=O)NCS(C)(=O)=O + [NH2] | 369.4 |
| C-S | CS(=O)(=O)CNC(=O)[CH]N + C[S](=O)=O | 248.7 |
| C-S | CS(=O)(=O)CNC(=O)C(N)[S](=O)=O + [CH3] | 299.4 |
| C-H | [CH2]S(=O)(=O)CNC(=O)C(N)S(C)(=O)=O + [H] | 439.3 |
| C-H | CS(=O)(=O)[CH]NC(=O)C(N)S(C)(=O)=O + [H] | 398.5 |
| N-H | CS(=O)(=O)C[N]C(=O)C(N)S(C)(=O)=O + [H] | 467.3 |
| C-H | CS(=O)(=O)CNC(=O)[C](N)S(C)(=O)=O + [H] | 346.7 |
| N-H | CS(=O)(=O)CNC(=O)C([NH])S(C)(=O)=O + [H] | 430.1 |
| C-H | [CH2]S(=O)(=O)C(N)C(=O)NCS(C)(=O)=O + [H] | 436.6 |

CS(=O)(=O)CNC(=O)C(N)[N+](=O)[O-]

| bond | radicals formed | bond dissociation enthalpy (kJ/mol) |
| --- | --- | --- |
| C-S | [CH3] + NC(C(=O)NC[S](=O)=O)[N+](=O)[O-] | 306.8 |
| C-S | C[S](=O)=O + [CH2]NC(=O)C(N)[N+](=O)[O-] | 271.9 |
| C-N | [CH2]S(C)(=O)=O + [NH]C(=O)C(N)[N+](=O)[O-] | 424.7 |
| C-N | CS(=O)(=O)C[NH] + NC([C]=O)[N+](=O)[O-] | 427.9 |
| C-C | CS(=O)(=O)CN[C]=O + N[CH][N+](=O)[O-] | 301.9 |
| C-N | CS(=O)(=O)CNC(=O)[CH][N+](=O)[O-] + [NH2] | 370.0 |
| C-H | [CH2]S(=O)(=O)CNC(=O)C(N)[N+](=O)[O-] + [H] | 439.0 |
| C-H | CS(=O)(=O)[CH]NC(=O)C(N)[N+](=O)[O-] + [H] | 397.5 |
| N-H | CS(=O)(=O)C[N]C(=O)C(N)[N+](=O)[O-] + [H] | 472.8 |
| C-H | CS(=O)(=O)CNC(=O)[C](N)[N+](=O)[O-] + [H] | 320.4 |
| N-H | CS(=O)(=O)CNC(=O)C([NH])[N+](=O)[O-] + [H] | 440.5 |
| C-N | CS(=O)(=O)CNC(=O)[CH]N + O=[N+][O-] | 197.6 |

CS(=O)C(N)C(=O)NCc1ccc(C#N)cc1

| bond | radicals formed | bond dissociation enthalpy (kJ/mol) |
| --- | --- | --- |
| C-S | [CH3] + N#Cc1ccc(CNC(=O)C(N)[S]=O)cc1 | 239.2 |
| C-S | C[S]=O + N#Cc1ccc(CNC(=O)[CH]N)cc1 | 172.2 |
| C-N | CS(=O)[CH]C(=O)NCc1ccc(C#N)cc1 + [NH2] | 359.3 |
| C-C | CS(=O)[CH]N + N#Cc1ccc(CN[C]=O)cc1 | 349.9 |
| C-N | CS(=O)C(N)[C]=O + N#Cc1ccc(C[NH])cc1 | 432.7 |
| C-N | CS(=O)C(N)C([NH])=O + [CH2]c1ccc(C#N)cc1 | 353.5 |
| C-C | [CH2]NC(=O)C(N)S(C)=O + N#Cc1cc[c]cc1 | 401.7 |
| C-C | CS(=O)C(N)C(=O)NCc1cc[c]cc1 + [C]#N | 552.6 |
| C-H | [CH2]S(=O)C(N)C(=O)NCc1ccc(C#N)cc1 + [H] | 423.4 |
| C-H | CS(=O)[C](N)C(=O)NCc1ccc(C#N)cc1 + [H] | 353.5 |
| N-H | CS(=O)C([NH])C(=O)NCc1ccc(C#N)cc1 + [H] | 426.1 |
| N-H | CS(=O)C(N)C(=O)[N]Cc1ccc(C#N)cc1 + [H] | 472.1 |
| C-H | CS(=O)C(N)C(=O)N[CH]c1ccc(C#N)cc1 + [H] | 340.2 |
| C-H | CS(=O)C(N)C(=O)NCc1[c]cc(C#N)cc1 + [H] | 476.3 |
| C-H | CS(=O)C(N)C(=O)NCc1c[c]c(C#N)cc1 + [H] | 478.9 |

CS(=O)C(N)C(=O)NCc1ccco1

| bond | radicals formed | bond dissociation enthalpy (kJ/mol) |
| --- | --- | --- |
| C-S | [CH3] + NC([S]=O)C(=O)NCc1ccco1 | 245.1 |
| C-S | C[S]=O + N[CH]C(=O)NCc1ccco1 | 179.9 |
| C-N | CS(=O)[CH]C(=O)NCc1ccco1 + [NH2] | 367.3 |
| C-C | CS(=O)[CH]N + O=[C]NCc1ccco1 | 353.3 |
| C-N | CS(=O)C(N)[C]=O + [NH]Cc1ccco1 | 442.8 |
| C-N | CS(=O)C(N)C([NH])=O + [CH2]c1ccco1 | 347.0 |
| C-C | [CH2]NC(=O)C(N)S(C)=O + [c]1ccco1 | 441.2 |
| C-H | [CH2]S(=O)C(N)C(=O)NCc1ccco1 + [H] | 424.1 |
| C-H | CS(=O)[C](N)C(=O)NCc1ccco1 + [H] | 361.8 |
| N-H | CS(=O)C([NH])C(=O)NCc1ccco1 + [H] | 426.5 |
| N-H | CS(=O)C(N)C(=O)[N]Cc1ccco1 + [H] | 479.8 |
| C-H | CS(=O)C(N)C(=O)N[CH]c1ccco1 + [H] | 346.2 |
| C-H | CS(=O)C(N)C(=O)NCc1[c]cco1 + [H] | 504.8 |
| C-H | CS(=O)C(N)C(=O)NCc1c[c]co1 + [H] | 501.4 |
| C-H | CS(=O)C(N)C(=O)NCc1cc[c]o1 + [H] | 501.5 |

CS(=O)CNC(=O)C(N)C(=O)O

| bond | radicals formed | bond dissociation enthalpy (kJ/mol) |
| --- | --- | --- |
| C-S | [CH3] + NC(C(=O)O)C(=O)NC[S]=O | 236.7 |
| C-S | C[S]=O + [CH2]NC(=O)C(N)C(=O)O | 198.8 |
| C-N | [CH2]S(C)=O + [NH]C(=O)C(N)C(=O)O | 415.7 |
| C-N | CS(=O)C[NH] + NC([C]=O)C(=O)O | 430.6 |
| C-C | CS(=O)CN[C]=O + N[CH]C(=O)O | 302.7 |
| C-N | CS(=O)CNC(=O)[CH]C(=O)O + [NH2] | 352.7 |
| C-C | CS(=O)CNC(=O)[CH]N + O=[C]O | 333.2 |
| C-O | CS(=O)CNC(=O)C(N)[C]=O + [OH] | 479.8 |
| C-H | [CH2]S(=O)CNC(=O)C(N)C(=O)O + [H] | 429.4 |
| C-H | CS(=O)[CH]NC(=O)C(N)C(=O)O + [H] | 389.7 |
| N-H | CS(=O)C[N]C(=O)C(N)C(=O)O + [H] | 459.7 |
| C-H | CS(=O)CNC(=O)[C](N)C(=O)O + [H] | 316.7 |
| N-H | CS(=O)CNC(=O)C([NH])C(=O)O + [H] | 426.1 |
| O-H | CS(=O)CNC(=O)C(N)C([O])=O + [H] | 480.6 |